## Computed bond lengths and angles (isolated molecules, atoms numbered as in the SMILES, hydrogens last)

### O=C(O)C[C@@H](Br)CCc1ccccc1

bond: length (Å)
O1=C2: 1.203
C2-O3: 1.347
C2-C4: 1.506
C4-C5: 1.516
C5-Br6: 1.962
C5-C7: 1.516
C7-C8: 1.529
C8-C9: 1.506
C9:C10: 1.393
C10:C11: 1.392
C11:C12: 1.389
C12:C13: 1.392
C13:C14: 1.389
C14:C9: 1.396
O3-H15: 0.966
C4-H16: 1.090
C4-H17: 1.091
C5-H18: 1.087
C7-H19: 1.092
C7-H20: 1.093
C8-H21: 1.090
C8-H22: 1.092
C10-H23: 1.082
C11-H24: 1.081
C12-H25: 1.081
C13-H26: 1.081
C14-H27: 1.083

angle: value (degrees)
O1-C2-O3: 122.8
O1-C2-C4: 126.1
O3-C2-C4: 111.1
C2-C4-C5: 112.2
C4-C5-Br6: 107.4
C4-C5-C7: 113.2
Br6-C5-C7: 110.0
C5-C7-C8: 114.3
C7-C8-C9: 112.6
C8-C9-C10: 120.7
C8-C9-C14: 120.7
C10-C9-C14: 118.6
C9-C10-C11: 120.8
C10-C11-C12: 120.1

### O=C(O)C[C@@H](Br)CF

bond: length (Å)
O1=C2: 1.201
C2-O3: 1.346
C2-C4: 1.505
C4-C5: 1.511
C5-Br6: 1.948
C5-C7: 1.511
C7-F8: 1.388
O3-H9: 0.966
C4-H10: 1.088
C4-H11: 1.094
C5-H12: 1.086
C7-H13: 1.087
C7-H14: 1.089

angle: value (degrees)
O1-C2-O3: 123.2
O1-C2-C4: 125.3
O3-C2-C4: 111.5
C2-C4-C5: 112.3
C4-C5-Br6: 110.3
C4-C5-C7: 112.6
Br6-C5-C7: 106.4
C5-C7-F8: 108.4

### O=C(O)C[C@@H](Br)Cc1ccc([N+](=O)[O-])cc1

bond: length (Å)
O1=C2: 1.204
C2-O3: 1.344
C2-C4: 1.507
C4-C5: 1.516
C5-Br6: 1.955
C5-C7: 1.524
C7-C8: 1.502
C8:C9: 1.397
C9:C10: 1.387
C10:C11: 1.387
C11-N12: 1.468
N12=O13: 1.222
N12-O14: 1.222
C11:C15: 1.385
C15:C16: 1.389
C16:C8: 1.394
O3-H17: 0.966
C4-H18: 1.090
C4-H19: 1.090
C5-H20: 1.086
C7-H21: 1.091
C7-H22: 1.092
C9-H23: 1.083
C10-H24: 1.078
C15-H25: 1.078
C16-H26: 1.081

angle: value (degrees)
O1-C2-O3: 123.0
O1-C2-C4: 125.6
O3-C2-C4: 111.4
C2-C4-C5: 111.4
C4-C5-Br6: 108.4
C4-C5-C7: 112.9
Br6-C5-C7: 109.7
C5-C7-C8: 112.9
C7-C8-C9: 119.4
C7-C8-C16: 121.4
C9-C8-C16: 119.2
C8-C9-C10: 120.9
C9-C10-C11: 118.3
C10-C11-N12: 118.8

### O=C(O)C[C@@H](Br)c1ccco1

bond: length (Å)
O1=C2: 1.203
C2-O3: 1.346
C2-C4: 1.507
C4-C5: 1.518
C5-Br6: 1.973
C5-C7: 1.473
C7:C8: 1.357
C8:C9: 1.431
C9:C10: 1.355
C10:O11: 1.359
O11:C7: 1.363
O3-H12: 0.966
C4-H13: 1.090
C4-H14: 1.088
C5-H15: 1.084
C8-H16: 1.075
C9-H17: 1.075
C10-H18: 1.074

angle: value (degrees)
O1-C2-O3: 123.1
O1-C2-C4: 125.4
O3-C2-C4: 111.5
C2-C4-C5: 110.9
C4-C5-Br6: 107.8
C4-C5-C7: 113.7
Br6-C5-C7: 110.0
C5-C7-C8: 132.6
C5-C7-O11: 117.0
C8-C7-O11: 110.4
C7-C8-C9: 106.2
C8-C9-C10: 106.0
C9-C10-O11: 110.7
C10-O11-C7: 106.7

### O=C(O)CC[C@@H](Br)CF

bond: length (Å)
O1=C2: 1.205
C2-O3: 1.346
C2-C4: 1.503
C4-C5: 1.518
C5-C6: 1.518
C6-Br7: 1.958
C6-C8: 1.507
C8-F9: 1.382
O3-H10: 0.966
C4-H11: 1.091
C4-H12: 1.090
C5-H13: 1.088
C5-H14: 1.093
C6-H15: 1.087
C8-H16: 1.092
C8-H17: 1.088

angle: value (degrees)
O1-C2-O3: 122.5
O1-C2-C4: 125.8
O3-C2-C4: 111.6
C2-C4-C5: 112.9
C4-C5-C6: 114.4
C5-C6-Br7: 110.4
C5-C6-C8: 112.5
Br7-C6-C8: 109.2
C6-C8-F9: 110.8